Conformers (calculated, gas phase, atoms numbered as in the SMILES, hydrogens last, ±0.1 kcal/mol)

COCc1ccc(CCl)o1:

conformer,shape,energy above the lowest (kcal/mol)
1,C1-O2-C3-C4 -66°; O2-C3-C4-C5 109°; C6-C7-C8-Cl9 103°,0.00
2,C1-O2-C3-C4 -64°; O2-C3-C4-C5 -83°; C6-C7-C8-Cl9 105°,0.04
3,C1-O2-C3-C4 -63°; O2-C3-C4-C5 116°; C6-C7-C8-Cl9 -102°,0.05
4,C1-O2-C3-C4 64°; O2-C3-C4-C5 82°; C6-C7-C8-Cl9 105°,0.29
5,C1-O2-C3-C4 -177°; O2-C3-C4-C5 4°; C6-C7-C8-Cl9 104°,0.75

CN[C@@]1(Cl)c2nnn([Si](C)(C)C)c2O[C@@H](OC)[C@@H]1C:

conformer,shape,energy above the lowest (kcal/mol)
1,C1-N2-C3-Cl4 -61°; N7-N8-Si9-C10 120°; O14-C15-O16-C17 -69°,0.00
2,C1-N2-C3-Cl4 54°; N7-N8-Si9-C10 -4°; O14-C15-O16-C17 -68°,1.32
3,C1-N2-C3-Cl4 -177°; N7-N8-Si9-C10 1°; O14-C15-O16-C17 -69°,3.09

C#C[C@@]1(O)C[C@@]2(N(C)C[C@@H](O)C=O)SCSC[C@]2(NC=O)O1:

conformer,shape,energy above the lowest (kcal/mol)
1,C2-C3-O4-H24 -47°; C5-C6-N7-C8 60°; C6-N7-C9-C10 -149°; N7-C9-C10-O11 62°; C9-C10-O11-H33 127°; C5 on C6 equatorial; N7 on C6 axial; N19 on C18 axial; O22 on C18 equatorial; hydrogen bond O11-H···O13 2.04 Å,0.00
2,C2-C3-O4-H24 -41°; C5-C6-N7-C8 -61°; C6-N7-C9-C10 162°; N7-C9-C10-O11 -174°; C9-C10-O11-H33 115°; C5 on C6 equatorial; N7 on C6 axial; N19 on C18 axial; O22 on C18 equatorial; hydrogen bond O11-H···O13 2.05 Å,1.91
3,C2-C3-O4-H24 -43°; C5-C6-N7-C8 61°; C6-N7-C9-C10 -150°; N7-C9-C10-O11 66°; C9-C10-O11-H33 -168°; C5 on C6 equatorial; N7 on C6 axial; N19 on C18 axial; O22 on C18 equatorial,3.43
4,C2-C3-O4-H24 -45°; C5-C6-N7-C8 82°; C6-N7-C9-C10 154°; N7-C9-C10-O11 -45°; C9-C10-O11-H33 -6°; C5 on C6 equatorial; N7 on C6 axial; N19 on C18 axial; O22 on C18 equatorial; hydrogen bond O11-H···O4 1.97 Å,5.07
5,C2-C3-O4-H24 -42°; C5-C6-N7-C8 -63°; C6-N7-C9-C10 140°; N7-C9-C10-O11 -62°; C9-C10-O11-H33 -163°; C5 on C6 equatorial; N7 on C6 axial; N19 on C18 axial; O22 on C18 equatorial,5.47

C#C[C@@]1(O)C[C@@]2(N(C)C[C@H](O)C=O)SCSC[C@@]2(NC=O)O1:

conformer,shape,energy above the lowest (kcal/mol)
1,C2-C3-O4-H24 -43°; C5-C6-N7-C8 46°; C6-N7-C9-C10 171°; N7-C9-C10-O11 -46°; C9-C10-O11-H33 -40°; C5 on C6 axial; N7 on C6 axial; N19 on C18 equatorial; O22 on C18 axial; hydrogen bond O11-H···O21 1.85 Å; hydrogen bond N19-H···O4 2.23 Å,0.00
2,C2-C3-O4-H24 -43°; C5-C6-N7-C8 50°; C6-N7-C9-C10 146°; N7-C9-C10-O11 -61°; C9-C10-O11-H33 -125°; C5 on C6 axial; N7 on C6 axial; N19 on C18 equatorial; O22 on C18 axial; hydrogen bond O11-H···O13 2.06 Å; hydrogen bond N19-H···O11 2.17 Å,2.29
3,C2-C3-O4-H24 -46°; C5-C6-N7-C8 50°; C6-N7-C9-C10 148°; N7-C9-C10-O11 -55°; C9-C10-O11-H33 -86°; hydrogen bond O11-H···O21 2.04 Å; hydrogen bond N19-H···O11 2.09 Å,4.43
4,C2-C3-O4-H24 -50°; C5-C6-N7-C8 -46°; C6-N7-C9-C10 -57°; N7-C9-C10-O11 -63°; C9-C10-O11-H33 -126°; hydrogen bond O11-H···O13 2.04 Å; hydrogen bond N19-H···N7 2.06 Å,5.65
5,C2-C3-O4-H24 -42°; C5-C6-N7-C8 52°; C6-N7-C9-C10 -87°; N7-C9-C10-O11 -76°; C9-C10-O11-H33 -122°; hydrogen bond O11-H···O13 2.02 Å,5.70

C#C[C@@]1(O)C[C@]2(N(C)C[C@@H](O)C=O)SCSC[C@@]2(NC=O)O1:

conformer,shape,energy above the lowest (kcal/mol)
1,C2-C3-O4-H24 -55°; C5-C6-N7-C8 -70°; C6-N7-C9-C10 152°; N7-C9-C10-O11 77°; C9-C10-O11-H33 125°; C5 on C6 equatorial; N7 on C6 axial; N19 on C18 axial; O22 on C18 equatorial; hydrogen bond O11-H···O13 2.02 Å,0.00
2,C2-C3-O4-H24 -54°; C5-C6-N7-C8 52°; C6-N7-C9-C10 54°; N7-C9-C10-O11 60°; C9-C10-O11-H33 127°; C5 on C6 equatorial; N7 on C6 axial; N19 on C18 axial; O22 on C18 equatorial; hydrogen bond O11-H···O13 2.04 Å,0.74
3,C2-C3-O4-H24 -54°; C5-C6-N7-C8 -65°; C6-N7-C9-C10 157°; N7-C9-C10-O11 -38°; C9-C10-O11-H33 22°; C5 on C6 equatorial; N7 on C6 axial; N19 on C18 axial; O22 on C18 equatorial; hydrogen bond O11-H···N7 2.06 Å,0.94
4,C2-C3-O4-H24 -42°; C5-C6-N7-C8 -69°; C6-N7-C9-C10 152°; N7-C9-C10-O11 77°; C9-C10-O11-H33 125°; C5 on C6 equatorial; N7 on C6 axial; N19 on C18 axial; O22 on C18 equatorial; hydrogen bond O11-H···O13 2.02 Å,1.71

C=C/C=N\C(=O)CC(C)=O:

conformer,shape,energy above the lowest (kcal/mol)
1,C1-C2-C3-N4 -179°; C3-N4-C5-O6 64°; N4-C5-C7-C8 76°; C5-C7-C8-C9 -172°,0.00
2,C1-C2-C3-N4 180°; C3-N4-C5-O6 86°; N4-C5-C7-C8 145°; C5-C7-C8-C9 88°,0.53
3,C1-C2-C3-N4 -178°; C3-N4-C5-O6 -78°; N4-C5-C7-C8 -170°; C5-C7-C8-C9 -77°,0.53
4,C1-C2-C3-N4 -180°; C3-N4-C5-O6 83°; N4-C5-C7-C8 150°; C5-C7-C8-C9 86°,0.55